A distorted molecule: calculated positions (Å) and forces (meV/Å, ±9); atoms in the order of the SMILES, hydrogens last

# CN(C)CC(=O)CN

Energy above the relaxed shape: 5274 meV

atom x y z Fx Fy Fz
C1 1.811 0.326 0.601 -7919 -1752 354
N2 0.813 -0.840 0.154 2331 6624 -2061
C3 1.414 -1.988 0.490 -4531 -2362 -23485
C4 -0.421 -0.569 0.687 641 2193 5710
C5 -1.212 0.569 0.243 -1206 3809 -1839
O6 -1.880 1.354 0.909 690 -1485 1121
C7 -1.256 0.927 -1.246 297 -3007 31
N8 -2.046 1.998 -1.637 1826 2719 -561
H9 1.290 1.222 0.438 -482 1366 -402
H10 1.806 0.155 1.597 1122 -177 3318
H11 2.596 0.257 0.075 6047 -578 -3399
H12 2.282 -2.242 -0.134 30 555 330
H13 0.629 -2.873 0.049 1906 1752 1379
H14 1.528 -2.152 1.269 3483 -4550 22789
H15 -0.994 -1.337 0.491 -3216 -4335 -990
H16 -0.493 -0.508 1.914 479 -78 -2212
H17 -1.628 0.042 -1.767 294 -336 -78
H18 -0.240 1.055 -1.570 545 63 -349
H19 -1.620 2.809 -1.178 -589 38 -433
H20 -2.970 1.993 -1.337 -1748 -459 779